Conformers of CC(=O)N[C@@H]1CCN(OC(C)=O)C1 (computed, gas phase, atoms numbered as in the SMILES, hydrogens last, from a machine-learned potential, ±0.4 kJ/mol)

| conformer | shape | ΔE (kJ/mol) |
| --- | --- | --- |
| 1 | C1-C2-N4-C5 176°; C2-N4-C5-C6 -80°; C7-N8-O9-C10 -161°; N8-O9-C10-C11 176° | 0.00 |
| 2 | C1-C2-N4-C5 178°; C2-N4-C5-C6 -83°; C7-N8-O9-C10 -162°; N8-O9-C10-C11 178° | 0.26 |
| 3 | C1-C2-N4-C5 -174°; C2-N4-C5-C6 -160°; C7-N8-O9-C10 -84°; N8-O9-C10-C11 -177° | 3.37 |
| 4 | C1-C2-N4-C5 174°; C2-N4-C5-C6 -98°; C7-N8-O9-C10 119°; N8-O9-C10-C11 -2° | 4.06 |
| 5 | C1-C2-N4-C5 -179°; C2-N4-C5-C6 55°; C7-N8-O9-C10 -119°; N8-O9-C10-C11 0° | 6.36 |